# Tautomeric equilibria (computed, gas phase, 298.15 K, machine-learned potential, ±0.6 kcal/mol)

tautomer A: tautomer B, ΔH (A to B) (kcal/mol), ΔG (A to B) (kcal/mol), B at equilibrium (%)
- O=C(NC(Cl)=[N+]([O-])O)c1ccccc1: O=C(NC(Cl)[N+](=O)[O-])c1ccccc1, -17.3, -17.3, >99
- O=[N+]([O-])C(Cl)N=C(O)c1ccccc1: O=C(NC(Cl)[N+](=O)[O-])c1ccccc1, -10.3, -11.2, >99
- [O-][N+](O)=C(Cl)N=C(O)c1ccccc1: O=C(NC(Cl)[N+](=O)[O-])c1ccccc1, -16.0, -17.1, >99
- O=C(O)C(F)N=C(O)c1ccccc1: O=C(NC(F)C(=O)O)c1ccccc1, -9.9, -11.1, >99
- O=C(NC(F)=C(O)O)c1ccccc1: O=C(NC(F)C(=O)O)c1ccccc1, -24.7, -25.5, >99
- OC(=NC(F)=C(O)O)c1ccccc1: O=C(NC(F)C(=O)O)c1ccccc1, -32.1, -32.6, >99
- OCC(F)N=C(O)c1ccccc1: O=C(NC(F)CO)c1ccccc1, -10.3, -10.8, >99
- OC(=NC(F)Cc1ccccc1)c1ccccc1: O=C(NC(F)Cc1ccccc1)c1ccccc1, -10.9, -11.5, >99